Calculated positions (Å) and forces (eV/Å, ±0.009), distorted molecules. Atoms in the order of the SMILES, hydrogens last

O=C1OC[C@H](F)[C@@H]1c1ccco1:

Energy above the relaxed shape: 3.953 eV

O1: at (2.395, -0.990, 0.483); force (3.085, -5.689, -0.158)
C2: at (1.894, 0.018, 0.446); force (-4.014, 6.304, -0.065)
O3: at (2.275, 1.112, 1.176); force (-0.843, -0.621, -0.138)
C4: at (1.132, 2.145, 1.070); force (13.296, 4.980, 7.082)
C5: at (0.145, 1.535, 0.570); force (-14.484, -1.992, -3.172)
F6: at (-0.730, 0.967, 1.632); force (1.502, 0.349, -1.082)
C7: at (0.530, 0.498, -0.347); force (1.563, -3.668, 5.324)
C8: at (-0.324, -0.612, -0.588); force (-2.745, -0.769, -0.696)
C9: at (-0.329, -1.907, -0.317); force (2.505, -5.136, 2.432)
C10: at (-1.537, -2.507, -0.854); force (0.565, -2.142, 1.410)
C11: at (-2.206, -1.471, -1.311); force (-2.130, -1.550, -1.347)
O12: at (-1.562, -0.390, -1.215); force (3.095, 5.226, 0.363)
H13: at (1.193, 2.545, 2.142); force (-1.160, -0.541, -1.576)
H14: at (1.770, 2.834, 0.531); force (-1.227, 0.763, -0.857)
H15: at (-0.633, 2.288, 0.104); force (1.460, -1.288, 0.569)
H16: at (0.871, 0.886, -1.153); force (2.182, 2.811, -5.663)
H17: at (0.470, -2.610, 0.319); force (-2.096, 2.485, -2.027)
H18: at (-1.925, -3.543, -0.784); force (0.720, 0.964, -0.036)
H19: at (-3.089, -1.317, -1.854); force (-1.271, -0.484, -0.363)

Cc1ccc(C[C@H](N=O)[S@](C)=O)cc1:

Energy above the relaxed shape: 0.978 eV

C1: at (3.250, -0.251, -2.929); force (0.019, 0.043, -0.007)
C2: at (2.306, -0.366, -1.766); force (-0.029, -0.011, 0.027)
C3: at (1.149, -1.137, -1.852); force (-0.008, -0.009, -0.001)
C4: at (0.292, -1.273, -0.765); force (0.001, 0.008, -0.017)
C5: at (0.571, -0.634, 0.441); force (-0.010, -0.030, 0.000)
C6: at (-0.370, -0.746, 1.609); force (0.196, 0.256, 0.024)
C7: at (-1.285, 0.464, 1.714); force (1.750, 3.135, -0.098)
N8: at (-2.154, 0.493, 2.911); force (0.049, 0.358, -0.027)
O9: at (-2.310, -0.593, 3.417); force (0.085, -0.085, -0.048)
S10: at (-2.399, 0.468, 0.235); force (0.110, 0.242, -0.029)
C11: at (-3.557, 1.739, 0.771); force (0.001, 0.026, -0.006)
O12: at (-3.123, -0.820, 0.253); force (0.022, -0.008, 0.067)
C13: at (1.726, 0.142, 0.531); force (0.024, 0.011, 0.022)
C14: at (2.580, 0.273, -0.556); force (0.009, 0.004, -0.009)
H15: at (4.041, -0.998, -2.860); force (0.004, -0.007, -0.004)
H16: at (2.730, -0.404, -3.872); force (-0.001, -0.004, -0.002)
H17: at (3.724, 0.729, -2.954); force (-0.010, -0.024, -0.003)
H18: at (0.912, -1.639, -2.782); force (0.002, 0.001, 0.004)
H19: at (-0.607, -1.871, -0.854); force (0.004, -0.002, -0.001)
H20: at (-0.991, -1.636, 1.526); force (-0.051, 0.024, -0.016)
H21: at (0.183, -0.823, 2.546); force (-0.005, -0.007, -0.003)
H22: at (-0.600, 1.705, 1.668); force (-2.150, -3.863, 0.143)
H23: at (-4.123, 1.385, 1.627); force (0.005, 0.001, -0.008)
H24: at (-3.011, 2.650, 1.011); force (-0.009, -0.039, -0.002)
H25: at (-4.213, 1.908, -0.079); force (0.004, -0.011, 0.009)
H26: at (1.965, 0.641, 1.463); force (-0.011, -0.006, -0.016)
H27: at (3.474, 0.878, -0.465); force (-0.002, -0.002, 0.003)